Isomers, calculated (isolated molecules, 298.15 K, machine-learned potential, ±0.4 kcal/mol):

**C7H8F2Si**

isomer: ΔH relative to the lowest isomer listed (kcal/mol)
F[SiH2]Cc1ccc(F)cc1: 0.0
FC(F)c1cccc([SiH3])c1: 47.2
FC(F)c1ccc([SiH3])cc1: 47.2

**C17H26N2O4**

CC(C)(C)ONCO[C@H]1OCC[C@H]1CNC(=O)c1ccccc1: 0.0
CC(C)(C)ONCO[C@H]1OCC[C@@H]1CNC(=O)c1ccccc1: 3.3

**C16H25NOSi**

CC(C)c1ccc(/C=N/[C@H]2CCO2)c([Si](C)(C)C)c1: 0.0
CC(C)c1ccc(/C=N\[C@H]2CCO2)c([Si](C)(C)C)c1: 7.2

**C9H10N2O**

NCc1cc2ccc(N)cc2o1: 0.0
C[C@](N)(C#N)Oc1ccccc1: 9.4
Nc1ccc(C2=NOCC2)cc1: 29.0
C=C[C@H](CC#N)OC/C=C\C#N: 44.8
C=C[C@H](Cc1ccncc1)N=O: 66.4